Computed conformers (isolated molecules, atoms numbered as in the SMILES, hydrogens last, machine-learned potential, ±0.4 kJ/mol)

CC[C@@H]1CN(S(C)(=O)=O)CCO1:

conformer	shape	relative energy (kJ/mol)
1	C1-C2-C3-C4 -178°; C4-N5-S6-C7 -70°; C2 on C3 equatorial; S6 on N5 equatorial	0.00
2	C1-C2-C3-C4 -66°; C4-N5-S6-C7 -70°; C2 on C3 equatorial; S6 on N5 equatorial	1.82
3	C1-C2-C3-C4 61°; C4-N5-S6-C7 -70°; C2 on C3 equatorial; S6 on N5 equatorial	4.19
4	C1-C2-C3-C4 -177°; C4-N5-S6-C7 85°; C2 on C3 equatorial; S6 on N5 equatorial	7.01
5	C1-C2-C3-C4 -175°; C4-N5-S6-C7 143°; C2 on C3 equatorial; S6 on N5 equatorial	7.14

CC[C@@H]1CN(S)CCO1:

conformer	shape	relative energy (kJ/mol)
1	C1-C2-C3-C4 -176°; C4-N5-S6-H18 -64°; C2 on C3 equatorial; S6 on N5 equatorial	0.00
2	C1-C2-C3-C4 -64°; C4-N5-S6-H18 -64°; C2 on C3 equatorial; S6 on N5 equatorial	2.07

CC[C@@H]1CN(SC)CCO1:

conformer	shape	relative energy (kJ/mol)
1	C1-C2-C3-C4 -176°; C4-N5-S6-C7 -66°; C2 on C3 equatorial; S6 on N5 equatorial	0.00
2	C1-C2-C3-C4 -64°; C4-N5-S6-C7 -66°; C2 on C3 equatorial; S6 on N5 equatorial	2.01
3	C1-C2-C3-C4 63°; C4-N5-S6-C7 -66°; C2 on C3 equatorial; S6 on N5 equatorial	4.25
4	C1-C2-C3-C4 -177°; C4-N5-S6-C7 117°; C2 on C3 equatorial; S6 on N5 equatorial	4.77

CC[C@@H]1CN(c2ccccc2)CCO1:

conformer	shape	relative energy (kJ/mol)
1	C1-C2-C3-C4 -177°; C4-N5-C6-C7 173°	0.00
2	C1-C2-C3-C4 -65°; C4-N5-C6-C7 173°	2.03
3	C1-C2-C3-C4 63°; C4-N5-C6-C7 56°	4.20
4	C1-C2-C3-C4 -179°; C4-N5-C6-C7 -179°	8.15
5	C1-C2-C3-C4 -180°; C4-N5-C6-C7 137°	8.59